Conformers (calculated, isolated molecules, atoms numbered as in the SMILES, hydrogens last, ±0.4 kJ/mol)

**CC(=O)N[C@@H]1CC[C@@H](C=O)CC1**

conformer: shape | energy above the lowest (kJ/mol)
1: C1-C2-N4-C5 177°; C2-N4-C5-C6 -77°; C7-C8-C9-O10 123°; N4 on C5 equatorial; C9 on C8 equatorial | 0.00
2: C1-C2-N4-C5 -177°; C2-N4-C5-C6 -158°; C7-C8-C9-O10 -118°; N4 on C5 equatorial; C9 on C8 equatorial | 1.95
3: C1-C2-N4-C5 -179°; C2-N4-C5-C6 -74°; C7-C8-C9-O10 133°; N4 on C5 axial; C9 on C8 axial | 4.13
4: C1-C2-N4-C5 -179°; C2-N4-C5-C6 -160°; C7-C8-C9-O10 134°; N4 on C5 axial; C9 on C8 axial | 7.33
5: C1-C2-N4-C5 -178°; C2-N4-C5-C6 62°; C7-C8-C9-O10 -119°; N4 on C5 equatorial; C9 on C8 equatorial | 8.97

**O=C(O)c1cnoc1C(F)(F)F**

1: O1-C2-O3-H13 0°; O1-C2-C4-C5 -1°; O7-C8-C9-F10 120° | 0.00
2: O1-C2-O3-H13 0°; O1-C2-C4-C5 -179°; O7-C8-C9-F10 0° | 1.10
3: O1-C2-O3-H13 176°; O1-C2-C4-C5 -9°; O7-C8-C9-F10 -30° | 21.05
4: O1-C2-O3-H13 -180°; O1-C2-C4-C5 -180°; O7-C8-C9-F10 -120° | 32.05

**CC(=O)NCC(N)CNC(C)=O**

1: C1-C2-N4-C5 -175°; C2-N4-C5-C6 -95°; N4-C5-C6-N7 56°; C5-C6-N7-H20 41°; C5-C6-C8-N9 179° | 0.00
2: C1-C2-N4-C5 175°; C2-N4-C5-C6 95°; N4-C5-C6-N7 -56°; C5-C6-N7-H20 -38°; C5-C6-C8-N9 -175° | 0.21
3: C1-C2-N4-C5 175°; C2-N4-C5-C6 -89°; N4-C5-C6-N7 48°; C5-C6-N7-H20 38°; C5-C6-C8-N9 69°; hydrogen bond N7-H···O3 2.27 Å | 1.28
4: C1-C2-N4-C5 -176°; C2-N4-C5-C6 112°; N4-C5-C6-N7 56°; C5-C6-N7-H20 -174°; C5-C6-C8-N9 176° | 3.24
5: C1-C2-N4-C5 -177°; C2-N4-C5-C6 -95°; N4-C5-C6-N7 -176°; C5-C6-N7-H20 -61°; C5-C6-C8-N9 63°; hydrogen bond N9-H···O3 2.15 Å | 5.81

**CC(C)N1CCCCC1**

1: C1-C2-N4-C5 55°; C2 on N4 equatorial | 0.00
2: C1-C2-N4-C5 -178°; C2 on N4 axial | 12.92
3: C1-C2-N4-C5 -74°; C2 on N4 axial | 20.26
4: C1-C2-N4-C5 174° | 25.67
5: C1-C2-N4-C5 -58° | 32.27

**CC(=O)NCCOc1nc(F)c(C(F)F)[nH]1**

1: C1-C2-N4-C5 179°; C2-N4-C5-C6 178°; N4-C5-C6-O7 73°; C5-C6-O7-C8 -94°; C6-O7-C8-N9 12°; hydrogen bond N4-H···N9 2.10 Å | 0.00
2: C1-C2-N4-C5 -179°; C2-N4-C5-C6 176°; N4-C5-C6-O7 74°; C5-C6-O7-C8 -93°; C6-O7-C8-N9 12°; hydrogen bond N4-H···N9 2.10 Å | 0.04
3: C1-C2-N4-C5 177°; C2-N4-C5-C6 -74°; N4-C5-C6-O7 -62°; C5-C6-O7-C8 -79°; C6-O7-C8-N9 1° | 1.23
4: C1-C2-N4-C5 -179°; C2-N4-C5-C6 77°; N4-C5-C6-O7 -179°; C5-C6-O7-C8 -80°; C6-O7-C8-N9 2° | 3.35
5: C1-C2-N4-C5 174°; C2-N4-C5-C6 -81°; N4-C5-C6-O7 -65°; C5-C6-O7-C8 -178°; C6-O7-C8-N9 2° | 3.74

**CS(=O)(=O)[C@H](Cl)CCc1ccc([N+](=O)[O-])cc1**

1: C1-S2-C5-Cl6 -55°; S2-C5-C7-C8 -175°; C5-C7-C8-C9 57°; C7-C8-C9-C10 70°; C11-C12-N13-O14 0° | 0.00
2: C1-S2-C5-Cl6 -49°; S2-C5-C7-C8 -71°; C5-C7-C8-C9 -60°; C7-C8-C9-C10 106°; C11-C12-N13-O14 1° | 1.01
3: C1-S2-C5-Cl6 59°; S2-C5-C7-C8 -172°; C5-C7-C8-C9 57°; C7-C8-C9-C10 71°; C11-C12-N13-O14 -1° | 4.86
4: C1-S2-C5-Cl6 -55°; S2-C5-C7-C8 -172°; C5-C7-C8-C9 179°; C7-C8-C9-C10 -91°; C11-C12-N13-O14 180° | 5.17
5: C1-S2-C5-Cl6 -64°; S2-C5-C7-C8 63°; C5-C7-C8-C9 176°; C7-C8-C9-C10 -96°; C11-C12-N13-O14 2° | 6.01